Conformers, calculated (gas phase, atoms numbered as in the SMILES, hydrogens last, from a machine-learned potential, ±0.004 eV)

**CC(=O)c1cccc(/C=C/[S@](C)=O)c1**

{"conformer": "1", "shape": "C1-C2-C4-C5 1°; C7-C8-C9-C10 -178°; C9-C10-S11-C12 119°", "delta_e_ev": 0.000}
{"conformer": "2", "shape": "C1-C2-C4-C5 -180°; C7-C8-C9-C10 1°; C9-C10-S11-C12 119°", "delta_e_ev": 0.015}
{"conformer": "3", "shape": "C1-C2-C4-C5 180°; C7-C8-C9-C10 -15°; C9-C10-S11-C12 117°", "delta_e_ev": 0.017}
{"conformer": "4", "shape": "C1-C2-C4-C5 177°; C7-C8-C9-C10 162°; C9-C10-S11-C12 116°", "delta_e_ev": 0.024}
{"conformer": "5", "shape": "C1-C2-C4-C5 -1°; C7-C8-C9-C10 -16°; C9-C10-S11-C12 116°", "delta_e_ev": 0.031}

**CC(=O)c1cccc(/C=C/[SiH3])c1**

{"conformer": "1", "shape": "C1-C2-C4-C5 0°; C7-C8-C9-C10 5°", "delta_e_ev": 0.000}
{"conformer": "2", "shape": "C1-C2-C4-C5 178°; C7-C8-C9-C10 174°", "delta_e_ev": 0.002}
{"conformer": "3", "shape": "C1-C2-C4-C5 0°; C7-C8-C9-C10 -166°", "delta_e_ev": 0.003}
{"conformer": "4", "shape": "C1-C2-C4-C5 180°; C7-C8-C9-C10 -11°", "delta_e_ev": 0.005}

**CC(=O)c1cccc(/C=C\[SiH3])c1**

{"conformer": "1", "shape": "C1-C2-C4-C5 179°; C7-C8-C9-C10 -145°", "delta_e_ev": 0.000}
{"conformer": "2", "shape": "C1-C2-C4-C5 1°; C7-C8-C9-C10 -36°", "delta_e_ev": 0.021}
{"conformer": "3", "shape": "C1-C2-C4-C5 -180°; C7-C8-C9-C10 -37°", "delta_e_ev": 0.024}

**CC(C)(C)/C=C/c1cccc(CF)c1**

{"conformer": "1", "shape": "C1-C2-C5-C6 -121°; C5-C6-C7-C8 171°; C10-C11-C12-F13 173°", "delta_e_ev": 0.000}
{"conformer": "2", "shape": "C1-C2-C5-C6 119°; C5-C6-C7-C8 -20°; C10-C11-C12-F13 -153°", "delta_e_ev": 0.005}
{"conformer": "3", "shape": "C1-C2-C5-C6 121°; C5-C6-C7-C8 -14°; C10-C11-C12-F13 -15°", "delta_e_ev": 0.006}
{"conformer": "4", "shape": "C1-C2-C5-C6 -116°; C5-C6-C7-C8 -156°; C10-C11-C12-F13 -48°", "delta_e_ev": 0.007}

**CC(C)(C)/C=C\c1cccc(CF)c1**

{"conformer": "1", "shape": "C1-C2-C5-C6 -24°; C5-C6-C7-C8 -71°; C10-C11-C12-F13 -73°", "delta_e_ev": 0.000}
{"conformer": "2", "shape": "C1-C2-C5-C6 -145°; C5-C6-C7-C8 -67°; C10-C11-C12-F13 -38°", "delta_e_ev": 0.004}
{"conformer": "3", "shape": "C1-C2-C5-C6 145°; C5-C6-C7-C8 80°; C10-C11-C12-F13 -134°", "delta_e_ev": 0.005}
{"conformer": "4", "shape": "C1-C2-C5-C6 20°; C5-C6-C7-C8 -103°; C10-C11-C12-F13 -172°", "delta_e_ev": 0.009}
{"conformer": "5", "shape": "C1-C2-C5-C6 2°; C5-C6-C7-C8 -94°; C10-C11-C12-F13 -2°", "delta_e_ev": 0.012}

**CC(C)(C)/C=C/c1cccc(N)c1**

{"conformer": "1", "shape": "C1-C2-C5-C6 -121°; C5-C6-C7-C8 164°; C10-C11-N12-H28 157°", "delta_e_ev": 0.000}
{"conformer": "2", "shape": "C1-C2-C5-C6 -121°; C5-C6-C7-C8 -13°; C10-C11-N12-H28 -157°", "delta_e_ev": 0.002}
{"conformer": "3", "shape": "C1-C2-C5-C6 -120°; C5-C6-C7-C8 -91°; C10-C11-N12-H28 28°", "delta_e_ev": 0.147}